## Calculated conformers of CN[C@@H]1CC[C@H]2CCC[C@@]21C (gas phase, atoms numbered as in the SMILES, hydrogens last, ±0.1 kcal/mol)

| conformer | shape | relative energy (kcal/mol) |
| --- | --- | --- |
| 1 | C1-N2-C3-C4 -156° | 0.00 |
| 2 | C1-N2-C3-C4 -75° | 0.36 |
| 3 | C1-N2-C3-C4 -163° | 1.37 |
| 4 | C1-N2-C3-C4 -72° | 1.51 |
| 5 | C1-N2-C3-C4 59° | 4.30 |